Relaxed molecules: calculated positions (Å); atoms in the order of the SMILES, hydrogens last

24
C10H11NO2
N -1.881 3.187 0.393
C -0.837 2.789 0.094
C 0.461 2.250 -0.304
C 0.347 1.323 -1.505
O 1.662 0.902 -1.787
C -0.583 0.128 -1.265
O -0.416 -0.662 -2.439
C -0.290 -0.640 -0.002
C -1.103 -0.455 1.116
C -0.838 -1.133 2.302
C 0.238 -2.009 2.376
C 1.049 -2.204 1.261
C 0.789 -1.522 0.079
H 1.129 3.071 -0.555
H 0.894 1.705 0.535
H -0.065 1.878 -2.355
H 1.588 0.233 -2.474
H -1.605 0.514 -1.211
H -0.867 -1.498 -2.306
H -1.944 0.224 1.059
H -1.477 -0.981 3.160
H 0.443 -2.541 3.294
H 1.886 -2.885 1.315
H 1.422 -1.673 -0.783

Bonds of each atom but hydrogen, with their lengths:
N1: C2 1.157
C2: N1 1.157, C3 1.461
C3: C2 1.461, C4 1.521, H14 1.088, H15 1.090
C4: C3 1.521, O5 1.409, C6 1.533, H16 1.096
O5: C4 1.409, H17 0.962
C6: C4 1.533, O7 1.425, C8 1.507, H18 1.094
O7: C6 1.425, H19 0.959
C8: C6 1.507, C9 1.395, C13 1.396
C9: C8 1.395, C10 1.392, H20 1.082
C10: C9 1.392, C11 1.389, H21 1.081
C11: C10 1.389, C12 1.392, H22 1.081
C12: C11 1.392, C13 1.389, H23 1.080
C13: C8 1.396, C12 1.389, H24 1.080

Triple bond: N1#C2
Aromatic bonds: C8:C9, C8:C13, C9:C10, C10:C11, C11:C12, C12:C13

SMILES: N#CC[C@@H](O)[C@@H](O)c1ccccc1

---

12
C4H6N2
C -2.621 -0.657 -1.201
C -1.552 -0.909 -0.706
C -0.239 -1.181 -0.119
C 0.599 0.060 -0.034
N 1.125 0.392 1.075
N 1.952 1.503 1.065
H -3.568 -0.443 -1.628
H -0.346 -1.594 0.882
H 0.272 -1.927 -0.733
H 0.741 0.649 -0.943
H 1.695 2.185 0.361
H 1.943 1.920 1.982

Bonds of each atom but hydrogen, with their lengths:
C1: C2 1.205, H7 1.061
C2: C1 1.205, C3 1.464
C3: C2 1.464, C4 1.500, H8 1.088, H9 1.093
C4: C3 1.500, N5 1.272, H10 1.092
N5: C4 1.272, N6 1.385
N6: N5 1.385, H11 1.013, H12 1.007

Double bond: C4=N5
Triple bond: C1#C2

SMILES: C#CC/C=N/N